**Isomers, calculated (gas phase, 298.15 K, from a machine-learned potential, ±0.013 eV)**

C7H13NOS

isomer                   ΔH relative to the lowest isomer listed (eV)
CC(C)(C)CC(=O)/N=C/S     0.000
C1CS[C@@H]2OCNC[C@H]2C1  0.220
C1C[C@@H]2OCSC[C@H]2CN1  0.305
CSCNC(=O)CC1CC1          0.434
C[S@@](=O)C(=N)CC1CCC1   1.709
C=C(S)CO/C=C/N(C)C       2.057

C14H25ClFN3O2

isomer                                                       ΔH relative to the lowest isomer listed (eV)
CO[C@@]1(Cl)CN[C@@H]2[C@H](CN)CCO[C@@]21N[C@H]1CCC[C@@H]1F   0.000
CO[C@@]1(Cl)CN[C@H]2[C@@H](CN)CCO[C@@]21N[C@H]1CCC[C@H]1F    0.400
CO[C@@]1(Cl)CN[C@@H]2[C@@H](CN)CCO[C@]21N[C@@H]1CCC[C@@H]1F  0.433
CO[C@@]1(Cl)CN[C@@H]2[C@H](CN)CCO[C@]21N[C@@H]1CCC[C@@H]1F   0.510

C12H18S

isomer                       ΔH relative to the lowest isomer listed (eV)
C=CC[C@@H](C=C)S/C=C\C1CCC1  0.000
C=CC[C@@H](C=C)S/C=C/C1CCC1  0.030